Conformers, computed (gas phase, atoms numbered as in the SMILES, hydrogens last, machine-learned potential, ±0.004 eV)

CC(=O)[C@@H](Br)Cc1ccc(N)cc1:

conformer,shape,relative energy (eV)
1,C1-C2-C4-Br5 84°; C2-C4-C6-C7 72°; C4-C6-C7-C8 85°; C9-C10-N11-H22 157°,0.000
2,C1-C2-C4-Br5 84°; C2-C4-C6-C7 72°; C4-C6-C7-C8 -95°; C9-C10-N11-H22 27°,0.004
3,C1-C2-C4-Br5 -25°; C2-C4-C6-C7 -54°; C4-C6-C7-C8 90°; C9-C10-N11-H22 26°,0.040
4,C1-C2-C4-Br5 -72°; C2-C4-C6-C7 60°; C4-C6-C7-C8 64°; C9-C10-N11-H22 -157°,0.050

COC(=O)[C@@H]1CO[C@@H](C#N)C1:

conformer,shape,relative energy (eV)
1,C1-O2-C3-O4 -1°; O2-C3-C5-C6 -72°,0.000
2,C1-O2-C3-O4 -1°; O2-C3-C5-C6 -73°,0.000
3,C1-O2-C3-O4 0°; O2-C3-C5-C6 -177°,0.019
4,C1-O2-C3-O4 0°; O2-C3-C5-C6 -90°,0.044
5,C1-O2-C3-O4 0°; O2-C3-C5-C6 -145°,0.059

COC(=O)[C@@H]1CO[C@H](C#N)C1:

conformer,shape,relative energy (eV)
1,C1-O2-C3-O4 -1°; O2-C3-C5-C6 -58°,0.000
2,C1-O2-C3-O4 0°; O2-C3-C5-C6 -54°,0.001
3,C1-O2-C3-O4 5°; O2-C3-C5-C6 156°,0.017
4,C1-O2-C3-O4 1°; O2-C3-C5-C6 -175°,0.038
5,C1-O2-C3-O4 -5°; O2-C3-C5-C6 -12°,0.041